# Bonds broken and formed (calculated, gas phase, 298.15 K, bond dissociation enthalpies in kJ/mol, ±2 kJ/mol)

N#Cc1ccnc(F)c1 + [H][H] → Fc1ccccn1 + C#N; broken C-C in N#Cc1ccnc(F)c1 546, H-H in [H][H] 435; formed C-H in Fc1ccccn1 472, C-H in C#N 528; ΔH 981 - 1000 = -19 kJ/mol